Conformers, calculated (gas phase, atoms numbered as in the SMILES, hydrogens last, ±0.004 eV)

C[S@@](=O)C[C@@H](C#N)C(C)(C)C:

conformer	shape	energy above the lowest (eV)
1	C1-S2-C4-C5 -68°; S2-C4-C5-C6 94°; C4-C5-C8-C9 -178°	0.000
2	C1-S2-C4-C5 -155°; S2-C4-C5-C6 150°; C4-C5-C8-C9 174°	0.076
3	C1-S2-C4-C5 161°; S2-C4-C5-C6 -66°; C4-C5-C8-C9 -77°	0.118

C[S@@](=O)C[C@H](C#N)C(C)(C)C:

conformer	shape	energy above the lowest (eV)
1	C1-S2-C4-C5 -174°; S2-C4-C5-C6 -71°; C4-C5-C8-C9 59°	0.000
2	C1-S2-C4-C5 97°; S2-C4-C5-C6 -65°; C4-C5-C8-C9 -58°	0.058
3	C1-S2-C4-C5 79°; S2-C4-C5-C6 -85°; C4-C5-C8-C9 176°	0.062
4	C1-S2-C4-C5 -79°; S2-C4-C5-C6 -92°; C4-C5-C8-C9 57°	0.130

CC(C)(C)COCOCc1ccco1:

conformer	shape	energy above the lowest (eV)
1	C1-C2-C5-O6 -61°; C2-C5-O6-C7 179°; C5-O6-C7-O8 -65°; O6-C7-O8-C9 -60°; C7-O8-C9-C10 -64°	0.000
2	C1-C2-C5-O6 180°; C2-C5-O6-C7 -174°; C5-O6-C7-O8 67°; O6-C7-O8-C9 64°; C7-O8-C9-C10 177°	0.029
3	C1-C2-C5-O6 -179°; C2-C5-O6-C7 -177°; C5-O6-C7-O8 67°; O6-C7-O8-C9 67°; C7-O8-C9-C10 -172°	0.058
4	C1-C2-C5-O6 -180°; C2-C5-O6-C7 -172°; C5-O6-C7-O8 -64°; O6-C7-O8-C9 -66°; C7-O8-C9-C10 132°	0.062